Isomers (calculated, gas phase, 298.15 K)

**C19H22N2O2S (±1 kcal/mol)**

isomer: ΔH relative to the lowest isomer listed (kcal/mol)
C=Cc1c(CCc2ccsc2)cc2c(c1NC)CC[C@@H]([N+](=O)[O-])C2: 79.0
c1cc(SC[C@@H]2CO[C@@H]3O[C@H]4CCCC[C@@H]4[C@H]23)c2ccnnc2c1: 38.5
C=Cc1cc(NC(=O)c2ccns2)cc(C(C)(C)CC(=C)OC)c1: 33.1
CNc1cc(/C=C/[C@@H]2CCCc3ccccc32)ccc1S(N)(=O)=O: 12.0
CC(=O)[C@@H]1CCCC[C@H](C(=O)Nc2cccc3ccncc23)CS1: 0.0

**C5H10N2O3S (±0.2 kcal/mol)**

CS(=O)(=O)C/C=N\CC(N)=O: 3.7
CS(=O)(=O)C/C=N/CC(N)=O: 0.0